Geometry, computed (gas phase, Å, at the energy minimum)

38
C13H21F3O
C -2.93 0.10 0.71
H 0.97 -1.40 1.19
H 3.39 -3.25 -0.87
H 1.31 0.29 0.90
H -1.81 0.78 3.09
H 2.16 0.99 -1.45
H -1.62 0.92 -1.33
H -2.99 1.12 0.32
C 0.26 0.36 -2.23
H -0.12 0.57 2.67
F -0.49 3.31 -2.14
H -3.25 -0.59 -0.07
C -0.55 -0.38 0.03
C -1.11 0.79 2.26
H 4.88 -2.48 -0.10
C 3.86 -2.37 -0.43
F -0.01 4.09 -0.18
H 2.28 -0.23 -2.71
H -3.65 0.03 1.53
H -0.88 -1.27 -0.52
H -1.08 1.80 1.85
H -0.68 -1.90 2.36
C 1.70 0.08 -1.83
H -0.18 -0.53 -2.68
H 1.40 -1.94 -1.17
C -1.63 -1.61 1.92
C 0.91 -0.61 0.44
C 1.79 -1.00 -0.75
C 3.20 -1.22 -0.32
C -1.53 -0.25 1.22
C -0.60 0.73 -1.02
O -0.08 1.95 -0.41
H 3.70 -0.36 0.12
H 0.21 1.16 -2.97
H -1.93 -2.39 1.21
H -2.37 -1.57 2.72
C -0.61 3.10 -0.82
F -1.93 3.18 -0.55
SMILES: C=C[C@@H]1CC[C@H](OC(F)(F)F)[C@H](C(C)(C)C)C1

30
C13H13FO3
C -0.46 0.17 3.59
C -0.31 0.16 1.13
O 0.12 2.65 -2.64
H 1.06 -2.17 1.67
H 1.48 -3.15 3.90
C -2.48 -0.56 -4.10
H -0.56 0.11 5.75
C 0.95 1.78 -2.65
C 0.94 -2.22 3.79
H 2.32 1.09 -4.12
C -0.02 -0.46 2.42
H -1.00 1.10 3.51
O 0.81 0.58 -2.03
C 0.48 -1.56 4.92
O -1.24 -0.47 -2.11
H -2.46 -1.64 -4.10
H 3.08 1.64 -2.63
C 2.28 1.85 -3.34
H 0.33 -1.37 -0.21
C -1.88 0.15 -3.14
H 2.41 2.84 -3.77
F 0.72 -2.10 6.13
H -0.90 1.31 -1.14
C -0.42 0.35 -1.33
C -0.22 -0.37 4.84
C 0.69 -1.66 2.55
H -1.88 1.23 -3.11
H -3.01 -0.04 -4.88
C -0.09 -0.38 -0.08
H -0.75 1.14 1.17
SMILES: C=CO[C@@H](/C=C/c1ccc(F)cc1)OC(C)=O

30
C10H20
H -1.65 0.38 2.58
H 0.37 0.25 -3.72
C -0.89 1.17 2.57
C -0.70 -0.85 0.12
H -0.03 -1.71 0.01
C 0.99 -0.48 2.58
H -1.77 -0.62 -3.20
H -2.36 -1.59 -1.03
H -1.32 2.05 2.09
C 0.10 0.43 0.36
H -0.23 1.26 -2.43
H -2.24 0.16 -0.96
H -0.68 1.42 3.61
H 1.26 -0.20 3.60
C 1.38 -0.07 -1.85
C 0.37 0.71 1.85
H 2.19 -0.03 0.12
C -1.65 -0.76 -1.07
H 1.09 1.54 1.88
H -0.53 1.26 0.01
H 2.26 0.30 -2.38
H 1.90 -0.83 2.09
H 0.29 -1.31 2.63
H -1.31 -1.06 1.01
H -0.58 -1.76 -2.63
C 0.12 0.25 -2.66
H 1.72 1.54 -0.47
C -1.00 -0.77 -2.45
C 1.41 0.49 -0.43
H 1.49 -1.16 -1.82
SMILES: CC(C)C1CCCCCC1

24
C8H7F3N2O4
O 1.81 0.05 -3.24
F -0.76 -2.47 3.54
H -0.55 1.97 1.49
C -0.74 0.35 2.86
H -1.28 1.68 -4.42
F -0.87 -2.91 1.44
C -1.18 -2.01 2.37
C 0.80 -0.27 -1.14
C -0.07 1.61 2.40
C -0.29 1.26 -4.26
C 0.13 -0.67 0.82
C 0.84 0.20 -2.53
F -2.50 -1.90 2.42
O -0.29 0.79 -2.91
H 2.79 -1.21 -0.77
H -0.16 2.35 3.19
N -0.55 -0.77 2.03
O 1.39 -1.16 0.78
H 0.98 1.44 2.18
C 1.81 -0.90 -0.49
H 0.48 2.01 -4.40
H -0.12 0.43 -4.94
O -1.40 0.25 3.87
N -0.28 -0.13 -0.28
SMILES: COC(=O)c1coc(N(C(C)=O)C(F)(F)F)n1

19
C5H11NO2
H -3.58 -0.64 1.40
C 1.95 -1.11 -1.52
H -2.69 1.50 0.62
O 0.08 0.08 0.38
H 0.79 1.91 -0.24
C -1.69 -0.48 1.81
N -1.78 1.41 0.19
H 1.46 -1.79 -0.83
H 0.06 0.92 -1.50
H -1.13 -0.28 2.72
C 2.05 0.28 -0.92
H 2.57 0.95 -1.61
C 0.70 0.89 -0.62
O -3.05 -0.25 2.10
H 1.37 -1.09 -2.45
H 2.93 -1.51 -1.75
H 2.64 0.26 -0.00
C -1.17 0.44 0.72
H -1.50 -1.51 1.52
SMILES: CCCOC(=N)CO